Conformers (computed, gas phase, atoms numbered as in the SMILES, hydrogens last, ±0.4 kJ/mol)

C(=N/[C@@H]1CC[C@@H]2CCC[C@H]3SCC[C@@]213)/n1ncnn1:

conformer  shape                                   energy above the lowest (kJ/mol)
1          C1-N2-C3-C4 -139°; N2-C1-N15-N16 -178°  0.0
2          C1-N2-C3-C4 -95°; N2-C1-N15-N16 -166°   0.1
3          C1-N2-C3-C4 -138°; N2-C1-N15-N16 -2°    0.5

C(=N/[C@@H]1CC[C@H]2CCC[C@H]3SCC[C@@]213)/n1ncnn1:

conformer  shape                                                                                                                       energy above the lowest (kJ/mol)
1          C1-N2-C3-C4 -95°; N2-C1-N15-N16 -167°; C5 on C6 equatorial; S11 on C10 equatorial; C13 on C14 equatorial; C3 on C14 axial   0.0
2          C1-N2-C3-C4 -124°; N2-C1-N15-N16 -176°; C5 on C6 equatorial; S11 on C10 equatorial; C13 on C14 equatorial; C3 on C14 axial  0.7
3          C1-N2-C3-C4 -94°; N2-C1-N15-N16 9°; C5 on C6 equatorial; S11 on C10 equatorial; C13 on C14 equatorial; C3 on C14 axial      0.9
4          C1-N2-C3-C4 -124°; N2-C1-N15-N16 4°; C5 on C6 equatorial; S11 on C10 equatorial; C13 on C14 equatorial; C3 on C14 axial     1.0

C(=N\[C@@H]1CC[C@@H]2CCC[C@@H]3SCC[C@]231)/n1ncnn1:

conformer  shape                                                                                                                       energy above the lowest (kJ/mol)
1          C1-N2-C3-C4 -127°; N2-C1-N15-N16 6°; C5 on C6 equatorial; S11 on C10 equatorial; C13 on C14 axial; C3 on C14 equatorial     0.0
2          C1-N2-C3-C4 -132°; N2-C1-N15-N16 -173°; C5 on C6 equatorial; S11 on C10 equatorial; C13 on C14 axial; C3 on C14 equatorial  1.9
3          C1-N2-C3-C4 -128°; N2-C1-N15-N16 6°                                                                                         11.1

C=C[C@@H](S/C=C/[N+](=O)[O-])c1ccc(C)cc1:

conformer  shape                                                                                       energy above the lowest (kJ/mol)
1          C1-C2-C3-S4 113°; C2-C3-S4-C5 -58°; C3-S4-C5-C6 -169°; C5-C6-N7-O8 -1°; C2-C3-C10-C11 119°  0.0
2          C1-C2-C3-S4 109°; C2-C3-S4-C5 171°; C3-S4-C5-C6 172°; C5-C6-N7-O8 1°; C2-C3-C10-C11 120°    2.2
3          C1-C2-C3-S4 109°; C2-C3-S4-C5 168°; C3-S4-C5-C6 172°; C5-C6-N7-O8 2°; C2-C3-C10-C11 118°    2.3
4          C1-C2-C3-S4 -3°; C2-C3-S4-C5 74°; C3-S4-C5-C6 -171°; C5-C6-N7-O8 -1°; C2-C3-C10-C11 -26°    3.5